# Vibrations of O=CN(CB(O)O)Cc1ccc(C(F)(F)F)cc1, C10H11BF3NO3 (computed, isolated molecules, harmonic)

Frequencies (harmonic, cm-1): 4, 12, 34, 36, 68, 77, 124, 161, 194, 230, 247, 257, 289, 347, 354, 372, 385, 407, 418, 439, 458, 509, 571, 585, 600, 637, 640, 645, 696, 751, 774, 802, 818, 831, 854, 856, 872, 918, 972, 992, 994, 1026, 1036, 1038, 1091, 1130, 1138, 1171, 1179, 1206, 1209, 1230, 1234, 1290, 1314, 1329, 1343, 1358, 1387, 1405, 1424, 1448, 1454, 1462, 1490, 1492, 1560, 1634, 1670, 1712, 3011, 3040, 3044, 3092, 3116, 3178, 3180, 3209, 3216, 3632, 3846
Zero-point energy: 134.7 kcal/mol
Entropy at 298.15 K (vibrations below 60 cm^-1 counted as 60): 547.8 J/(mol K)
Rotational constants (GHz): 0.840, 0.214, 0.199